# Geometry of CN(C)C[C@@H](F)C1CC1, C7H14FN (calculated, isolated molecules, Å, at the energy minimum)

Rotational constants (GHz): 3.226, 0.868, 0.729

23
C7H14FN
H 1.19 -0.31 -0.62
H 0.95 0.95 3.31
H -0.88 0.63 -2.27
H -3.05 -1.27 -1.15
H -0.82 -2.37 -1.51
F -1.65 1.04 0.33
C 0.62 0.35 0.03
H 0.81 2.16 2.02
H -0.53 1.06 2.36
H 0.78 1.38 -0.32
H 2.90 0.04 2.42
C -2.44 -0.92 -1.97
H -2.98 -0.59 -2.84
H 2.96 -0.54 0.75
H 2.92 1.21 1.08
C -0.85 0.01 -0.17
N 1.09 0.15 1.39
H -1.10 -0.89 0.40
H -0.74 -1.69 -3.19
C 2.54 0.22 1.41
C -1.18 -0.18 -1.62
C 0.55 1.13 2.32
C -1.10 -1.58 -2.18